Calculated reaction enthalpies from bond strengths (gas phase, 298.15 K, bond dissociation enthalpies in kJ/mol, ±2 kJ/mol):

O=Cc1cc(S)n[nH]1 + Cl -> O=Cc1[nH]nc(S)c1Cl + [H][H]; broken C-H in O=Cc1cc(S)n[nH]1 508.4, Cl-H in Cl 431.1; formed C-Cl in O=Cc1[nH]nc(S)c1Cl 426.1, H-H in [H][H] 435.4; ΔH 939.5 - 861.5 = 78.0 kJ/mol

C=CC(C1CC1)S(C)=O + Br -> C=CC(Br)S(C)=O + C1CC1; broken C-C in C=CC(C1CC1)S(C)=O 354.4, Br-H in Br 364.7; formed C-Br in C=CC(Br)S(C)=O 228.1, C-H in C1CC1 454.7; ΔH 719.1 - 682.8 = 36.3 kJ/mol

C=CC=Cc1cccs1 + O -> C=CC=CO + c1ccsc1; broken C-C in C=CC=Cc1cccs1 519.7, O-H in O 496.4; formed C-O in C=CC=CO 460.3, C-H in c1ccsc1 493.2; ΔH 1016.1 - 953.5 = 62.6 kJ/mol